Distorted molecules, computed forces (kJ/mol/Å, ±0.9) and positions (Å). Atoms in the order of the SMILES, hydrogens last

NC(=O)/C=N/C(=O)CB(O)O:

Energy above the relaxed shape: 209.5 kJ/mol

atom Fx Fy Fz x y z
N1 -187.3 385.2 274.8 -1.779 1.362 2.669
C2 185.0 -289.9 -314.0 -2.072 0.104 2.592
O3 -152.1 -46.3 138.9 -2.877 -0.563 3.162
C4 338.6 539.1 -100.1 -1.219 -0.646 1.501
N5 -549.1 -129.6 507.9 -0.257 0.069 0.814
C6 65.7 191.9 -608.0 0.507 -0.605 -0.011
O7 284.0 -304.8 253.9 1.428 -1.291 0.199
C8 -399.8 -8.3 130.3 0.352 -0.179 -1.517
B9 465.2 -311.0 369.4 1.574 -0.001 -2.406
O10 -45.4 266.4 -396.4 1.646 0.810 -3.380
O11 -277.5 -66.4 235.4 2.862 -0.633 -2.038
H12 165.0 -133.4 -169.2 -2.379 1.946 3.356
H13 22.9 -5.3 -30.4 -1.021 1.790 2.185
H14 -50.5 -202.1 -16.8 -1.296 -1.664 1.355
H15 52.1 21.3 -4.1 -0.288 -1.007 -1.911
H16 93.1 -38.8 -20.6 -0.405 0.653 -1.549
H17 -30.1 -19.7 72.9 2.425 0.823 -3.957
H18 20.2 151.6 -323.9 2.737 -1.117 -1.092

Bond to hydrogen, length, relaxed length, force on H away from its neighbour:
N1–H12 1.083 1.001 -270.7
N1–H13 0.996 1.004 29.9
C4–H14 1.031 1.090 205.6
C8–H15 1.118 1.096 -44.1
C8–H16 1.125 1.087 -90.7
O10–H17 0.970 0.960 -67.8
O11–H18 1.070 0.967 -357.3

OB(O)/C=C\[C@@H]1C[C@@H]1OC(F)(F)F:

Energy above the relaxed shape: 106.3 kJ/mol

atom Fx Fy Fz x y z
O1 -51.1 35.4 35.3 -1.954 0.704 2.053
B2 -208.2 133.9 44.3 -0.861 0.146 2.651
O3 23.3 -18.9 -30.8 -0.767 0.284 4.010
C4 562.6 -286.3 610.3 0.063 -0.523 1.723
C5 -71.8 2.3 -465.8 0.297 -0.781 0.504
C6 6.1 -8.8 -87.5 -0.670 -0.287 -0.486
C7 -5.3 1.5 -1.7 -0.959 -1.170 -1.692
C8 -11.8 3.3 0.5 -0.201 0.085 -1.870
O9 5.9 -0.9 1.0 1.162 -0.090 -2.210
C10 1.5 1.5 -1.7 1.925 1.003 -2.053
F11 0.3 -1.1 0.2 1.518 2.020 -2.822
F12 -1.4 -0.3 0.0 3.162 0.691 -2.399
F13 -0.5 -0.5 1.8 1.940 1.454 -0.798
H14 -7.9 2.6 -4.3 -2.513 1.139 2.702
H15 7.2 -3.9 2.1 0.018 -0.119 4.378
H16 -252.1 140.6 -139.1 1.042 -1.058 2.399
H17 0.0 3.1 37.9 1.135 -1.333 0.090
H18 2.5 -1.7 3.2 -1.489 0.301 -0.104
H19 0.1 -1.6 -0.4 -0.384 -2.081 -1.760
H20 0.2 -0.4 -2.1 -1.968 -1.222 -2.067
H21 0.2 0.1 -3.2 -0.661 0.928 -2.362

Bond to hydrogen, length, relaxed length, force on H away from its neighbour:
O1–H14 0.961 0.961 2.9
O3–H15 0.956 0.956 8.4
C4–H16 1.304 1.087 -318.9
C5–H17 1.086 1.086 -16.0
C6–H18 1.078 1.078 -1.7
C7–H19 1.079 1.079 1.4
C7–H20 1.078 1.078 0.6
C8–H21 1.079 1.079 1.5